Bond lengths and angles (calculated, gas phase, atoms numbered as in the SMILES, hydrogens last)

COc1ccccc1C(=O)N[C@@H]1CCO[C@H]1NO

bond,length (Å)
C1-O2,1.418
O2-C3,1.367
C3:C4,1.393
C4:C5,1.390
C5:C6,1.387
C6:C7,1.387
C7:C8,1.394
C8-C9,1.504
C9=O10,1.228
C9-N11,1.351
N11-C12,1.437
C12-C13,1.517
C13-C14,1.525
C14-O15,1.431
O15-C16,1.426
C16-N17,1.432
N17-O18,1.428
C8:C3,1.407
C16-C12,1.526

angle,value (degrees)
C1-O2-C3,117.9
O2-C3-C4,121.8
O2-C3-C8,118.1
C4-C3-C8,120.2
C3-C4-C5,120.2
C4-C5-C6,120.4
C5-C6-C7,119.1
C6-C7-C8,122.0
C7-C8-C9,115.2
C7-C8-C3,118.1
C9-C8-C3,126.7
C8-C9-O10,119.9
C8-C9-N11,117.9
O10-C9-N11,122.2

COc1ccccc1C(C)(C)[C@@H](O)Cl

bond,length (Å)
C1-O2,1.419
O2-C3,1.375
C3:C4,1.390
C4:C5,1.391
C5:C6,1.382
C6:C7,1.392
C7:C8,1.394
C8-C9,1.535
C9-C10,1.532
C9-C11,1.537
C9-C12,1.550
C12-O13,1.369
C12-Cl14,1.830
C8:C3,1.410

angle,value (degrees)
C1-O2-C3,118.2
O2-C3-C4,121.0
O2-C3-C8,117.4
C4-C3-C8,121.7
C3-C4-C5,120.3
C4-C5-C6,119.5
C5-C6-C7,119.5
C6-C7-C8,123.0
C7-C8-C9,120.3
C7-C8-C3,116.0
C9-C8-C3,123.6
C8-C9-C10,111.4
C8-C9-C11,110.5
C8-C9-C12,114.0

COc1ccccc1C(F)F

bond,length (Å)
C1-O2,1.416
O2-C3,1.358
C3:C4,1.391
C4:C5,1.393
C5:C6,1.386
C6:C7,1.392
C7:C8,1.386
C8-C9,1.497
C9-F10,1.363
C9-F11,1.359
C8:C3,1.401

angle,value (degrees)
C1-O2-C3,117.2
O2-C3-C4,124.4
O2-C3-C8,115.6
C4-C3-C8,120.0
C3-C4-C5,119.4
C4-C5-C6,120.9
C5-C6-C7,119.4
C6-C7-C8,120.5
C7-C8-C9,121.6
C7-C8-C3,119.8
C9-C8-C3,118.7
C8-C9-F10,110.4
C8-C9-F11,110.6
F10-C9-F11,106.5

COc1ccccc1/C=C\C(C)=O

bond,length (Å)
C1-O2,1.416
O2-C3,1.358
C3:C4,1.391
C4:C5,1.394
C5:C6,1.387
C6:C7,1.391
C7:C8,1.392
C8-C9,1.468
C9=C10,1.342
C10-C11,1.486
C11-C12,1.512
C11=O13,1.217
C8:C3,1.406

angle,value (degrees)
C1-O2-C3,117.1
O2-C3-C4,124.2
O2-C3-C8,115.3
C4-C3-C8,120.5
C3-C4-C5,119.6
C4-C5-C6,120.7
C5-C6-C7,119.3
C6-C7-C8,121.3
C7-C8-C9,121.7
C7-C8-C3,118.6
C9-C8-C3,119.6
C8-C9-C10,126.9
C9-C10-C11,128.3
C10-C11-C12,121.0

COc1ccccc1CC(=O)C1CCCCCC1

bond,length (Å)
C1-O2,1.415
O2-C3,1.360
C3:C4,1.390
C4:C5,1.395
C5:C6,1.385
C6:C7,1.394
C7:C8,1.388
C8-C9,1.502
C9-C10,1.528
C10=O11,1.211
C10-C12,1.518
C12-C13,1.541
C13-C14,1.530
C14-C15,1.528
C15-C16,1.525
C16-C17,1.527
C17-C18,1.530
C8:C3,1.404
C18-C12,1.528

angle,value (degrees)
C1-O2-C3,117.3
O2-C3-C4,124.4
O2-C3-C8,114.6
C4-C3-C8,121.0
C3-C4-C5,119.4
C4-C5-C6,120.5
C5-C6-C7,119.3
C6-C7-C8,121.4
C7-C8-C9,122.5
C7-C8-C3,118.3
C9-C8-C3,119.2
C8-C9-C10,115.6
C9-C10-O11,119.8
C9-C10-C12,117.7

COc1ccccc1C[C@@](CCO)(OC)c1ccns1

bond,length (Å)
C1-O2,1.414
O2-C3,1.363
C3:C4,1.392
C4:C5,1.392
C5:C6,1.386
C6:C7,1.392
C7:C8,1.390
C8-C9,1.503
C9-C10,1.547
C10-C11,1.535
C11-C12,1.523
C12-O13,1.417
C10-O14,1.434
O14-C15,1.419
C10-C16,1.504
C16:C17,1.372
C17:C18,1.413
C18:N19,1.321
N19:S20,1.643
C8:C3,1.404
S20:C16,1.705

angle,value (degrees)
C1-O2-C3,117.1
O2-C3-C4,123.2
O2-C3-C8,116.1
C4-C3-C8,120.7
C3-C4-C5,119.8
C4-C5-C6,120.4
C5-C6-C7,119.3
C6-C7-C8,121.7
C7-C8-C9,121.4
C7-C8-C3,118.1
C9-C8-C3,120.4
C8-C9-C10,113.7
C9-C10-C11,109.6
C9-C10-O14,111.3